## Computed bond dissociation enthalpies (gas phase, 298.15 K, some bonds left out, from a machine-learned potential, ±0.5 kcal/mol)

### COC(=O)CC(N)(O)S

| bond | radicals formed | bond dissociation enthalpy (kcal/mol) |
| --- | --- | --- |
| C-O | [CH3] + NC(O)(S)CC([O])=O | 91.0 |
| C-O | C[O] + NC(O)(S)C[C]=O | 102.9 |
| C-C | CO[C]=O + [CH2]C(N)(O)S | 95.2 |
| C-C | [CH2]C(=O)OC + N[C](O)S | 81.3 |
| C-N | COC(=O)C[C](O)S + [NH2] | 85.6 |
| C-O | COC(=O)C[C](N)S + [OH] | 92.8 |
| C-S | COC(=O)C[C](N)O + [SH] | 70.0 |
| C-H | [CH2]OC(=O)CC(N)(O)S + [H] | 100.1 |
| C-H | COC(=O)[CH]C(N)(O)S + [H] | 94.3 |
| N-H | COC(=O)CC([NH])(O)S + [H] | 100.6 |
| S-H | COC(=O)CC(N)(O)[S] + [H] | 88.0 |

### COC(N)(O)CCC#N

| bond | radicals formed | bond dissociation enthalpy (kcal/mol) |
| --- | --- | --- |
| C-O | [CH3] + N#CCCC(N)([O])O | 83.0 |
| C-O | C[O] + N#CCC[C](N)O | 91.1 |
| C-N | CO[C](O)CCC#N + [NH2] | 91.6 |
| C-O | CO[C](N)CCC#N + [OH] | 101.0 |
| C-C | CO[C](N)O + [CH2]CC#N | 89.5 |
| C-C | [CH2]C(N)(O)OC + [CH2]C#N | 85.1 |
| C-C | [CH2]CC(N)(O)OC + [C]#N | 121.5 |
| C-H | [CH2]OC(N)(O)CCC#N + [H] | 97.4 |
| N-H | COC([NH])(O)CCC#N + [H] | 104.6 |
| O-H | COC(N)([O])CCC#N + [H] | 106.8 |
| C-H | COC(N)(O)[CH]CC#N + [H] | 102.9 |
| C-H | COC(N)(O)C[CH]C#N + [H] | 93.1 |

### COCC(C)(N)O

| bond | radicals formed | bond dissociation enthalpy (kcal/mol) |
| --- | --- | --- |
| C-O | [CH3] + CC(N)(O)C[O] | 84.2 |
| C-O | C[O] + [CH2]C(C)(N)O | 88.9 |
| C-C | [CH2]OC + C[C](N)O | 85.1 |
| C-C | COC[C](N)O + [CH3] | 87.6 |
| C-N | COC[C](C)O + [NH2] | 88.7 |
| C-O | COC[C](C)N + [OH] | 96.0 |
| C-H | [CH2]OCC(C)(N)O + [H] | 96.9 |
| C-H | CO[CH]C(C)(N)O + [H] | 97.6 |
| C-H | [CH2]C(N)(O)COC + [H] | 103.4 |
| N-H | COCC(C)([NH])O + [H] | 103.1 |
| O-H | COCC(C)(N)[O] + [H] | 108.0 |

### COCC(N)(O)Cc1ccco1

| bond | radicals formed | bond dissociation enthalpy (kcal/mol) |
| --- | --- | --- |
| C-O | [CH3] + NC(O)(C[O])Cc1ccco1 | 83.4 |
| C-O | C[O] + [CH2]C(N)(O)Cc1ccco1 | 87.5 |
| C-C | [CH2]OC + N[C](O)Cc1ccco1 | 84.1 |
| C-N | COC[C](O)Cc1ccco1 + [NH2] | 89.1 |
| C-O | COC[C](N)Cc1ccco1 + [OH] | 96.4 |
| C-C | COC[C](N)O + [CH2]c1ccco1 | 71.8 |
| C-C | [CH2]C(N)(O)COC + [c]1ccco1 | 113.5 |
| C-H | [CH2]OCC(N)(O)Cc1ccco1 + [H] | 97.1 |
| C-H | CO[CH]C(N)(O)Cc1ccco1 + [H] | 97.6 |
| N-H | COCC([NH])(O)Cc1ccco1 + [H] | 103.3 |
| O-H | COCC(N)([O])Cc1ccco1 + [H] | 107.8 |
| C-H | COCC(N)(O)[CH]c1ccco1 + [H] | 88.2 |
| C-H | COCC(N)(O)Cc1[c]cco1 + [H] | 120.1 |
| C-H | COCC(N)(O)Cc1c[c]co1 + [H] | 119.6 |
| C-H | COCC(N)(O)Cc1cc[c]o1 + [H] | 119.6 |